Electron affinities of radicals (computed, gas phase, 298.15 K, ±2 kJ/mol):

radical: anion, electron affinity (kJ/mol)
COC(=O)[CH]OC(=O)NCN(C)C: COC(=O)[CH-]OC(=O)NCN(C)C, 189
COC(=O)COC(=O)[N]CN(C)C: COC(=O)COC(=O)[N-]CN(C)C, 284
COC(=O)[CH]OC(=O)NCNC(C)=O: COC(=O)[CH-]OC(=O)NCNC(C)=O, 226
COC(=O)COC(=O)[N]CNC(C)=O: COC(=O)COC(=O)[N-]CNC(C)=O, 311
COC(=O)COC(=O)NC[N]C(C)=O: COC(=O)COC(=O)NC[N-]C(C)=O, 313
[CH2]C(=O)NCNC(=O)OCC(=O)OC: [CH2-]C(=O)NCNC(=O)OCC(=O)OC, 185